Calculated bond dissociation enthalpies (gas phase, 298.15 K, machine-learned potential, ±0.5 kcal/mol)

**COC(N)C(=O)NCC(C)(C)C**

bond: radicals formed; bond dissociation enthalpy (kcal/mol)
N-H: COC(N)C(=O)[N]CC(C)(C)C + hydrogen atom ([H]); 109.6
C-H: [CH2]C(C)(C)CNC(=O)C(N)OC + hydrogen atom ([H]); 101.9
C-N: COC(N)C([NH])=O + [CH2]C(C)(C)C; 100.6
N-H: COC([NH])C(=O)NCC(C)(C)C + hydrogen atom ([H]); 100.1
C-N: COC(N)[C]=O + CC(C)(C)C[NH]; 99.5
C-H: [CH2]OC(N)C(=O)NCC(C)(C)C + hydrogen atom ([H]); 96.4
C-H: COC(N)C(=O)N[CH]C(C)(C)C + hydrogen atom ([H]); 95.5
C-C: COC(N)C(=O)NC[C](C)C + methyl radical ([CH3]); 88.4
C-H: CO[C](N)C(=O)NCC(C)(C)C + hydrogen atom ([H]); 85.0
C-C: CO[CH]N + CC(C)(C)CN[C]=O; 83.9
C-O: methyl radical ([CH3]) + CC(C)(C)CNC(=O)C(N)[O]; 82.5
C-C: [CH2]NC(=O)C(N)OC + tert-butyl radical (C[C](C)C); 81.3
C-N: CO[CH]C(=O)NCC(C)(C)C + amino radical ([NH2]); 81.1
C-O: methoxy radical (C[O]) + CC(C)(C)CNC(=O)[CH]N; 76.8

**COC(N)C(=O)NCC(C)=O**

N-H: COC(N)C(=O)[N]CC(C)=O + hydrogen atom ([H]); 110.0
N-H: COC([NH])C(=O)NCC(C)=O + hydrogen atom ([H]); 99.1
C-N: COC(N)[C]=O + CC(=O)C[NH]; 98.4
C-H: [CH2]OC(N)C(=O)NCC(C)=O + hydrogen atom ([H]); 96.8
C-H: [CH2]C(=O)CNC(=O)C(N)OC + hydrogen atom ([H]); 96.3
C-N: COC(N)C([NH])=O + [CH2]C(C)=O; 92.7
C-C: COC(N)C(=O)NC[C]=O + methyl radical ([CH3]); 85.4
C-H: CO[C](N)C(=O)NCC(C)=O + hydrogen atom ([H]); 83.1
C-C: CO[CH]N + CC(=O)CN[C]=O; 82.6
C-O: methyl radical ([CH3]) + CC(=O)CNC(=O)C(N)[O]; 81.6
C-H: COC(N)C(=O)N[CH]C(C)=O + hydrogen atom ([H]); 81.4
C-N: CO[CH]C(=O)NCC(C)=O + amino radical ([NH2]); 79.2
C-C: [CH2]NC(=O)C(N)OC + acetyl radical (C[C]=O); 76.1
C-O: methoxy radical (C[O]) + CC(=O)CNC(=O)[CH]N; 71.4

**COC(N)C(=O)NCC1CC1**

N-H: COC(N)C(=O)[N]CC1CC1 + hydrogen atom ([H]); 110.2
C-H: COC(N)C(=O)NCC1[CH]C1 + hydrogen atom ([H]); 109.1
C-H: COC(N)C(=O)NC[C]1CC1 + hydrogen atom ([H]); 106.4
N-H: COC([NH])C(=O)NCC1CC1 + hydrogen atom ([H]); 100.1
C-N: COC(N)[C]=O + [NH]CC1CC1; 99.4
C-H: [CH2]OC(N)C(=O)NCC1CC1 + hydrogen atom ([H]); 97.4
C-N: COC(N)C([NH])=O + [CH2]C1CC1; 96.5
C-H: COC(N)C(=O)N[CH]C1CC1 + hydrogen atom ([H]); 92.2
C-C: [CH2]NC(=O)C(N)OC + [CH]1CC1; 92.1
C-H: CO[C](N)C(=O)NCC1CC1 + hydrogen atom ([H]); 85.0
C-C: CO[CH]N + O=[C]NCC1CC1; 83.7
C-O: methyl radical ([CH3]) + NC([O])C(=O)NCC1CC1; 81.8
C-N: CO[CH]C(=O)NCC1CC1 + amino radical ([NH2]); 81.0
C-O: methoxy radical (C[O]) + N[CH]C(=O)NCC1CC1; 73.6

**COC(N)C(=O)NCCl**

N-H: COC(N)C(=O)[N]CCl + hydrogen atom ([H]); 112.9
N-H: COC([NH])C(=O)NCCl + hydrogen atom ([H]); 101.0
C-N: COC(N)[C]=O + [NH]CCl; 98.6
C-H: [CH2]OC(N)C(=O)NCCl + hydrogen atom ([H]); 97.7
C-N: COC(N)C([NH])=O + [CH2]Cl; 97.7
C-H: COC(N)C(=O)N[CH]Cl + hydrogen atom ([H]); 95.7
C-C: CO[CH]N + O=[C]NCCl; 85.1
C-O: methyl radical ([CH3]) + NC([O])C(=O)NCCl; 83.7
C-H: CO[C](N)C(=O)NCCl + hydrogen atom ([H]); 83.3
C-N: CO[CH]C(=O)NCCl + amino radical ([NH2]); 80.0
C-Cl: [CH2]NC(=O)C(N)OC + chlorine atom ([Cl]); 77.7
C-O: methoxy radical (C[O]) + N[CH]C(=O)NCCl; 73.3

**COC(N)C(=O)NCF**

N-H: COC(N)C(=O)[N]CF + hydrogen atom ([H]); 112.3
C-F: [CH2]NC(=O)C(N)OC + fluorine atom ([F]); 108.6
C-N: COC(N)C([NH])=O + [CH2]F; 103.7
N-H: COC([NH])C(=O)NCF + hydrogen atom ([H]); 100.7
C-H: COC(N)C(=O)N[CH]F + hydrogen atom ([H]); 98.6
C-N: COC(N)[C]=O + [NH]CF; 98.0
C-H: [CH2]OC(N)C(=O)NCF + hydrogen atom ([H]); 97.7
C-C: CO[CH]N + O=[C]NCF; 84.4
C-O: methyl radical ([CH3]) + NC([O])C(=O)NCF; 83.4
C-H: CO[C](N)C(=O)NCF + hydrogen atom ([H]); 83.4
C-N: CO[CH]C(=O)NCF + amino radical ([NH2]); 79.9
C-O: methoxy radical (C[O]) + N[CH]C(=O)NCF; 72.2

**COC(N)C(=O)NCNC(C)=O**

N-H: COC(N)C(=O)[N]CNC(C)=O + hydrogen atom ([H]); 113.0
N-H: COC(N)C(=O)NC[N]C(C)=O + hydrogen atom ([H]); 110.3
C-N: COC(N)[C]=O + CC(=O)NC[NH]; 101.6
N-H: COC([NH])C(=O)NCNC(C)=O + hydrogen atom ([H]); 100.9
C-N: COC(N)C(=O)NC[NH] + acetyl radical (C[C]=O); 99.1
C-H: [CH2]C(=O)NCNC(=O)C(N)OC + hydrogen atom ([H]); 98.3
C-H: [CH2]OC(N)C(=O)NCNC(C)=O + hydrogen atom ([H]); 97.0
C-N: COC(N)C([NH])=O + [CH2]NC(C)=O; 96.7
C-N: [CH2]NC(=O)C(N)OC + CC([NH])=O; 92.9
C-H: COC(N)C(=O)N[CH]NC(C)=O + hydrogen atom ([H]); 91.0
C-C: COC(N)C(=O)NCN[C]=O + methyl radical ([CH3]); 89.5
C-C: CO[CH]N + CC(=O)NCN[C]=O; 84.6
C-H: CO[C](N)C(=O)NCNC(C)=O + hydrogen atom ([H]); 84.1
C-O: methyl radical ([CH3]) + CC(=O)NCNC(=O)C(N)[O]; 84.0
C-N: CO[CH]C(=O)NCNC(C)=O + amino radical ([NH2]); 80.5
C-O: methoxy radical (C[O]) + CC(=O)NCNC(=O)[CH]N; 76.0